Isomers (calculated, isolated molecules, 298.15 K, ±1.2 kJ/mol)

C14H14FN3O

isomer	relative enthalpy (kJ/mol)
Cc1cnccc1/C=N\c1cnc(CCO)c(F)c1	18
Cc1cnccc1/C=N/c1cnc(CCO)c(F)c1	0

C5H10O5S

isomer	relative enthalpy (kJ/mol)
CS(=O)(=O)O[C@@H]1C[C@@H](O)CO1	8
CS(=O)(=O)O[C@@H]1C[C@H](O)CO1	0

C19H31NO

isomer	relative enthalpy (kJ/mol)
CC(C)(CC[C@@H]1Cc2ccoc2C1)[C@@H]1CCCCCNC1	4
CC(C)(CC[C@@H]1Cc2ccoc2C1)[C@H]1CCCCCNC1	0